Calculated positions (Å), a relaxed molecule. Atoms in the order of the SMILES, hydrogens last

**COc1ccc([C@H]2C(=O)NC(=O)[C@@H]2Br)cc1**

C1: at (1.796, 3.358, 2.577)
O2: at (1.052, 3.224, 1.380)
C3: at (0.730, 1.964, 0.995)
C4: at (1.070, 0.813, 1.696)
C5: at (0.682, -0.431, 1.201)
C6: at (-0.036, -0.547, 0.020)
C7: at (-0.438, -1.908, -0.497)
C8: at (-1.962, -2.033, -0.526)
O9: at (-2.706, -2.131, 0.411)
N10: at (-2.352, -1.967, -1.855)
C11: at (-1.311, -1.938, -2.764)
O12: at (-1.413, -1.792, -3.952)
C13: at (-0.034, -2.134, -1.955)
Br14: at (0.551, -3.960, -2.269)
C15: at (-0.373, 0.622, -0.673)
C16: at (0.004, 1.863, -0.196)
H17: at (1.951, 4.423, 2.713)
H18: at (2.760, 2.855, 2.499)
H19: at (1.244, 2.959, 3.430)
H20: at (1.627, 0.863, 2.617)
H21: at (0.947, -1.323, 1.754)
H22: at (-0.040, -2.677, 0.160)
H23: at (-3.319, -1.950, -2.137)
H24: at (0.764, -1.491, -2.309)
H25: at (-0.939, 0.571, -1.595)
H26: at (-0.253, 2.768, -0.725)